Reaction thermochemistry (calculated, gas phase, 298.15 K, ±0.8 kcal/mol):

reaction: type | ΔH (kcal/mol)
CC(=O)OCNS(=O)(=O)CC(C)(C)C + methane, C -> ethane, CC + CC(=O)OCNS(=O)(=O)CC(C)C: exchange of groups with methane | 4.8
CC(=O)OCNS(=O)(=O)CC(C)(C)C + chlorine, ClCl -> CC(=O)OCNS(=O)(=O)CC(C)(C)CCl + hydrogen chloride, Cl: chlorination of a saturated carbon | -29.3
CC(=O)OCNS(=O)(=O)CC(C)C + methane, C -> propane, CCC + CCS(=O)(=O)NCOC(C)=O: exchange of groups with methane | 3.6
CC(=O)OCNS(=O)(=O)CC(C)C + chlorine, ClCl -> CC(=O)OCNS(=O)(=O)CC(C)(C)Cl + hydrogen chloride, Cl: chlorination of a saturated carbon | -30.7
CC(=O)OCNS(=O)(=O)CC(F)(F)F + water, O -> acetic acid, CC(=O)O + O=S(=O)(CC(F)(F)F)NCO: hydrolysis of the C(=O)-O bond | 1.1
CC(=O)OCNS(=O)(=O)CC(F)(F)F + chlorine, ClCl -> O=C(CCl)OCNS(=O)(=O)CC(F)(F)F + hydrogen chloride, Cl: chlorination of a saturated carbon | -23.4
CC(=O)OCNS(=O)(=O)CC(N)=O + methane, C -> CCS(=O)(=O)NCOC(C)=O + formamide, NC=O: exchange of groups with methane | 8.1
CC(=O)OCNS(=O)(=O)CC(N)=O + methane, C -> CC(=O)OCNS(C)(=O)=O + acetamide, CC(N)=O: exchange of groups with methane | 3.5